**Bond dissociation enthalpies of CN(C)C=CCCCl, calculated (isolated molecules, 298.15 K, ±0.5 kcal/mol)**

bond: radicals formed | bond dissociation enthalpy (kcal/mol)
C-H: CN(C)C=[C]CCCl + [H] | 110.1
C-H: CN(C)[C]=CCCCl + [H] | 107.0
C-C: [CH]=CN(C)C + [CH2]CCl | 101.6
C-H: CN(C)C=CC[CH]Cl + [H] | 97.9
C-N: C[N]C + [CH]=CCCCl | 95.7
C-H: [CH2]N(C)C=CCCCl + [H] | 91.0
C-Cl: [CH2]CC=CN(C)C + [Cl] | 85.7
C-H: CN(C)C=C[CH]CCl + [H] | 82.9
C-C: [CH2]C=CN(C)C + [CH2]Cl | 72.8
C-N: [CH3] + C[N]C=CCCCl | 67.3